Computed deprotonation enthalpies of CC(C)(Br)CCO (isolated molecules, 298.15 K, from a machine-learned potential, ±0.4 kcal/mol)

ion formed       atom  deprotonation enthalpy (kcal/mol)
CC(C)(Br)CC[O-]  O     365.2